**Geometry and vibrations of O=CC/C=C/Oc1ccccc1, C10H10O2, computed (gas phase, Å, at the energy minimum)**

Harmonic vibrations (cm^-1): 29, 48, 57, 80, 108, 223, 257, 306, 342, 412, 421, 487, 505, 549, 613, 625, 704, 769, 813, 837, 848, 864, 911, 953, 966, 982, 1000, 1018, 1044, 1070, 1099, 1119, 1161, 1173, 1190, 1230, 1275, 1282, 1315, 1331, 1353, 1362, 1413, 1467, 1492, 1530, 1640, 1648, 1723, 1782, 2922, 3036, 3112, 3156, 3184, 3187, 3194, 3205, 3210, 3216
Zero-point energy: 109.9 kcal/mol
Entropy at 298.15 K (vibrations below 60 cm^-1 counted as 60): 444.3 J/(mol K)
Rotational constants (GHz): 3.899, 0.315, 0.298

22
O=CC/C=C/Oc1ccccc1 C10H10O2
O -2.0316 -4.5551 -2.4662
H 1.7741 0.0708 0.5364
C -0.6931 2.3353 1.1075
H 0.4165 -2.7500 -1.9786
H -0.3876 4.3433 1.7712
C 1.4776 3.3088 1.5131
H 0.3144 -0.4982 -1.1568
C -0.4149 -3.1383 -1.3841
C -0.8464 -2.1057 -0.3879
C 1.3050 1.0132 0.7786
H 3.1536 2.0111 1.1848
H -0.1019 -4.0621 -0.9005
H -1.9248 -2.5974 -2.9115
C -1.5444 -3.4603 -2.3342
H -1.5680 -2.3863 0.3683
H 2.0827 4.1525 1.8106
C 2.0777 2.1087 1.1579
C 0.0888 3.4145 1.4917
C -0.4142 -0.8482 -0.4335
O -0.9142 0.1047 0.4062
C -0.0782 1.1408 0.7471
H -1.7710 2.3980 1.0799